# Bond lengths and angles of CC(C)(C)[C@H]1C[C@@H]1CF, computed (isolated molecules, atoms numbered as in the SMILES, hydrogens last)

bond: length (Å)
C1-C2: 1.528
C2-C3: 1.526
C2-C4: 1.528
C2-C5: 1.520
C5-C6: 1.501
C6-C7: 1.506
C7-C8: 1.489
C8-F9: 1.392
C7-C5: 1.503

angle: value (degrees)
C1-C2-C3: 109.0
C1-C2-C4: 109.5
C1-C2-C5: 108.0
C3-C2-C4: 109.0
C3-C2-C5: 113.1
C4-C2-C5: 108.2
C2-C5-C6: 123.8
C2-C5-C7: 123.4
C6-C5-C7: 60.2
C5-C6-C7: 60.0
C6-C7-C8: 119.1
C6-C7-C5: 59.8
C8-C7-C5: 118.0
C7-C8-F9: 110.7